Deprotonation enthalpies of CS(=O)(=O)C1CCCC(C2CC2)C1, calculated (isolated molecules, 298.15 K, ±0.02 eV)

ion formed	atom	deprotonation enthalpy (eV)
[CH2-]S(=O)(=O)C1CCCC(C2CC2)C1	C	15.863
CS(=O)(=O)[C-]1CCCC(C2CC2)C1	C	16.053